**Enthalpies of homolysis of CCOc1n[nH]nc1S(N)(=O)=O (calculated, isolated molecules, 298.15 K, from a machine-learned potential, ±2 kJ/mol)**

{"bond": "C-C", "radicals_formed": "[CH3] (methyl radical) + [CH2]Oc1n[nH]nc1S(N)(=O)=O", "enthalpy_of_homolysis_kj_per_mol": 383}
{"bond": "C-O", "radicals_formed": "[CH2]C (ethyl radical) + NS(=O)(=O)c1n[nH]nc1[O]", "enthalpy_of_homolysis_kj_per_mol": 295}
{"bond": "C-O", "radicals_formed": "CC[O] + NS(=O)(=O)c1[c]n[nH]n1", "enthalpy_of_homolysis_kj_per_mol": 464}
{"bond": "C-S", "radicals_formed": "CCOc1[c]n[nH]n1 + N[S](=O)=O", "enthalpy_of_homolysis_kj_per_mol": 368}
{"bond": "N-S", "radicals_formed": "CCOc1n[nH]nc1[S](=O)=O + [NH2] (amino radical)", "enthalpy_of_homolysis_kj_per_mol": 331}
{"bond": "C-H", "radicals_formed": "[CH2]COc1n[nH]nc1S(N)(=O)=O + [H] (hydrogen atom)", "enthalpy_of_homolysis_kj_per_mol": 431}
{"bond": "C-H", "radicals_formed": "C[CH]Oc1n[nH]nc1S(N)(=O)=O + [H] (hydrogen atom)", "enthalpy_of_homolysis_kj_per_mol": 410}
{"bond": "N-H", "radicals_formed": "CCOC1=N[N]N=C1S(N)(=O)=O + [H] (hydrogen atom)", "enthalpy_of_homolysis_kj_per_mol": 411}
{"bond": "N-H", "radicals_formed": "CCOc1n[nH]nc1S([NH])(=O)=O + [H] (hydrogen atom)", "enthalpy_of_homolysis_kj_per_mol": 453}